# Bond dissociation enthalpies (calculated, isolated molecules, 298.15 K, machine-learned potential, ±0.5 kcal/mol)

## COCNS(=O)(=O)c1cccc(F)c1

bond,radicals formed,bond dissociation enthalpy (kcal/mol)
C-O,methyl radical ([CH3]) + [O]CNS(=O)(=O)c1cccc(F)c1,84.6
C-O,methoxy radical (C[O]) + [CH2]NS(=O)(=O)c1cccc(F)c1,84.8
C-N,[CH2]OC + [NH]S(=O)(=O)c1cccc(F)c1,90.3
N-S,COC[NH] + O=[S](=O)c1cccc(F)c1,75.4
C-S,COCN[S](=O)=O + Fc1c[c]ccc1,84.8
C-F,COCNS(=O)(=O)c1c[c]ccc1 + fluorine atom ([F]),126.8
C-H,[CH2]OCNS(=O)(=O)c1cccc(F)c1 + hydrogen atom ([H]),97.4
C-H,CO[CH]NS(=O)(=O)c1cccc(F)c1 + hydrogen atom ([H]),95.0
N-H,COC[N]S(=O)(=O)c1cccc(F)c1 + hydrogen atom ([H]),103.6
C-H,COCNS(=O)(=O)c1[c]ccc(F)c1 + hydrogen atom ([H]),115.9
C-H,COCNS(=O)(=O)c1c[c]cc(F)c1 + hydrogen atom ([H]),113.5
C-H,COCNS(=O)(=O)c1cc[c]c(F)c1 + hydrogen atom ([H]),115.5
C-H,COCNS(=O)(=O)c1[c]c(F)ccc1 + hydrogen atom ([H]),116.9

## COC(=O)CN=CCN(C)C

bond,radicals formed,bond dissociation enthalpy (kcal/mol)
C-O,methyl radical ([CH3]) + CN(C)CC=NCC([O])=O,88.1
C-O,methoxy radical (C[O]) + CN(C)CC=NC[C]=O,100.0
C-C,CO[C]=O + [CH2]N=CCN(C)C,80.3
C-N,[CH2]C(=O)OC + CN(C)CC=[N],69.3
C-C,[CH]=NCC(=O)OC + [CH2]N(C)C,83.2
C-N,[CH2]C=NCC(=O)OC + C[N]C,69.2
C-N,C[N]CC=NCC(=O)OC + methyl radical ([CH3]),79.5
C-H,[CH2]OC(=O)CN=CCN(C)C + hydrogen atom ([H]),100.3
C-H,COC(=O)[CH]N=CCN(C)C + hydrogen atom ([H]),85.9
C-H,COC(=O)CN=[C]CN(C)C + hydrogen atom ([H]),98.4
C-H,COC(=O)CN=C[CH]N(C)C + hydrogen atom ([H]),80.0
C-H,[CH2]N(C)CC=NCC(=O)OC + hydrogen atom ([H]),92.7

## CC(=O)NC(O)C(=O)OCF

bond,radicals formed,bond dissociation enthalpy (kcal/mol)
C-C,methyl radical ([CH3]) + O=[C]NC(O)C(=O)OCF,90.3
C-N,acetyl radical (C[C]=O) + [NH]C(O)C(=O)OCF,97.1
C-N,CC([NH])=O + O=C([CH]O)OCF,82.5
C-O,CC(=O)N[CH]C(=O)OCF + hydroxyl radical ([OH]),80.6
C-C,CC(=O)N[CH]O + O=[C]OCF,84.2
C-O,CC(=O)NC(O)[C]=O + [O]CF,95.4
C-O,CC(=O)NC(O)C([O])=O + [CH2]F,94.8
C-F,[CH2]OC(=O)C(O)NC(C)=O + fluorine atom ([F]),114.3
C-H,[CH2]C(=O)NC(O)C(=O)OCF + hydrogen atom ([H]),98.7
N-H,CC(=O)[N]C(O)C(=O)OCF + hydrogen atom ([H]),110.0
C-H,CC(=O)N[C](O)C(=O)OCF + hydrogen atom ([H]),78.0
O-H,CC(=O)NC([O])C(=O)OCF + hydrogen atom ([H]),109.7
C-H,CC(=O)NC(O)C(=O)O[CH]F + hydrogen atom ([H]),102.6

## Clc1ccc(Br)nn1

bond,radicals formed,bond dissociation enthalpy (kcal/mol)
C-Cl,chlorine atom ([Cl]) + Brc1cc[c]nn1,92.8
C-Br,Clc1cc[c]nn1 + bromine atom ([Br]),77.7
C-H,Clc1[c]cc(Br)nn1 + hydrogen atom ([H]),113.0
C-H,Clc1c[c]c(Br)nn1 + hydrogen atom ([H]),113.0